Calculated forces (nN, ±0.014) and positions (pm), a distorted molecule. Atoms in the order of the SMILES, hydrogens last

C#CCC(=O)/N=C/[S@](C)=O

Energy above the relaxed shape: 53 zJ

Forces:
C1 -0.501 0.230 0.126
C2 1.625 -1.352 -0.465
C3 -0.511 -0.143 -0.744
C4 -1.495 1.393 8.631
O5 0.605 -2.040 -6.471
N6 0.215 0.932 -1.029
C7 0.815 -0.152 -0.224
S8 5.058 -2.917 0.788
C9 -2.456 0.854 -0.178
O10 -4.813 1.871 -1.121
H11 -0.225 0.421 0.168
H12 -0.673 0.388 -0.532
H13 0.043 0.316 0.555
H14 0.031 0.141 -0.088
H15 0.088 0.067 0.551
H16 0.332 0.389 -0.216
H17 1.861 -0.400 0.249

Positions:
C1 69.1 319.1 51.2
C2 137.8 231.1 7.7
C3 224.6 123.1 -43.5
C4 138.6 11.3 -106.0
O5 146.1 -29.4 -213.3
N6 51.8 -51.6 -4.4
C7 -70.9 -20.2 0.1
S8 -182.7 -92.1 123.1
C9 -167.0 -261.2 51.6
O10 -312.9 -43.6 93.0
H11 4.1 393.2 88.8
H12 288.8 80.0 35.6
H13 286.8 156.6 -127.1
H14 -122.8 51.5 -64.0
H15 -204.4 -257.4 -51.7
H16 -230.7 -327.2 111.8
H17 -66.4 -292.7 52.6